**Tautomeric equilibria, computed (gas phase, 298.15 K, ±0.8 kcal/mol)**

tautomer A: tautomer B | ΔH (A to B) (kcal/mol) | ΔG (A to B) (kcal/mol)
- C=C(O)OC(N=C(O)c1ccccc1)N(C)C: CC(=O)OC(NC(=O)c1ccccc1)N(C)C | -30.4 | -31.9
- CC(=O)OC(N=C(O)c1ccccc1)N(C)C: CC(=O)OC(NC(=O)c1ccccc1)N(C)C | -7.2 | -7.6
- C=C(O)OC(NC(=O)c1ccccc1)N(C)C: CC(=O)OC(NC(=O)c1ccccc1)N(C)C | -23.8 | -25.3
- C=C(O)OC(NC(=O)c1ccccc1)OC(C)=O: CC(=O)OC(NC(=O)c1ccccc1)OC(C)=O | -23.7 | -24.6
- C=C(O)OC(N=C(O)c1ccccc1)OC(C)=O: CC(=O)OC(NC(=O)c1ccccc1)OC(C)=O | -36.1 | -37.2
- CC(=O)OC(N=C(O)c1ccccc1)OC(C)=O: CC(=O)OC(NC(=O)c1ccccc1)OC(C)=O | -8.0 | -8.8
- C=C(O)OC(NC(=O)c1ccccc1)OC(=C)O: CC(=O)OC(NC(=O)c1ccccc1)OC(C)=O | -48.5 | -50.7